Calculated effects of one substituent (isolated molecules, 298.15 K, ±0.02 eV)

Bond dissociation enthalpy

substituent: molecule | product | bond dissociation enthalpy (eV)
- carboxy: O=C(O)CSCBr | O=C(O)CS[CH]Br + [H] | 4.122
- methoxy: COCSCBr | COCS[CH]Br + [H] | 4.139
- chloro: ClCSCBr | ClCS[CH]Br + [H] | 4.109
- chloromethyl: ClCCSCBr | ClCCS[CH]Br + [H] | 4.003
- 4-cyanophenyl: N#Cc1ccc(CSCBr)cc1 | N#Cc1ccc(CS[CH]Br)cc1 + [H] | 4.134
- bromo: BrCSCBr | Br[CH]SCBr + [H] | 4.104
- isopropyl: CC(C)CSCBr | CC(C)CS[CH]Br + [H] | 4.007
- tert-butyl: CC(C)(C)CSCBr | CC(C)(C)CS[CH]Br + [H] | 4.014
- 4-(trifluoromethyl)phenyl: FC(F)(F)c1ccc(CSCBr)cc1 | FC(F)(F)c1ccc(CS[CH]Br)cc1 + [H] | 4.092
- aminomethyl: NCCSCBr | NCCS[CH]Br + [H] | 4.015
- methylsulfonyl: CS(=O)(=O)CSCBr | CS(=O)(=O)CS[CH]Br + [H] | 4.176
- methylthio: CSCSCBr | CSCS[CH]Br + [H] | 4.107

- benzyl: Sc1ccc2cccc(Cc3ccccc3)c2c1 | Sc1ccc2cc[c]c(Cc3ccccc3)c2c1 + [H] | 4.881
- methyl: Cc1cccc2ccc(S)cc12 | Cc1[c]ccc2ccc(S)cc12 + [H] | 4.882
- ethyl: CCc1cccc2ccc(S)cc12 | CCc1[c]ccc2ccc(S)cc12 + [H] | 4.877
- carboxy: O=C(O)c1cccc2ccc(S)cc12 | O=C(O)c1[c]ccc2ccc(S)cc12 + [H] | 4.900
- phenyl: Sc1ccc2cccc(-c3ccccc3)c2c1 | Sc1ccc2cc[c]c(-c3ccccc3)c2c1 + [H] | 4.900
- formyl: O=Cc1cccc2ccc(S)cc12 | O=Cc1[c]ccc2ccc(S)cc12 + [H] | 4.910
- bromo: Sc1ccc2cccc(Br)c2c1 | Sc1ccc2cc[c]c(Br)c2c1 + [H] | 4.934
- H: Sc1ccc2ccccc2c1 | Sc1ccc2cc[c]cc2c1 + [H] | 4.889
- aminomethyl: NCc1cccc2ccc(S)cc12 | NCc1[c]ccc2ccc(S)cc12 + [H] | 4.878
- hydroxymethyl: OCc1cccc2ccc(S)cc12 | OCc1[c]ccc2ccc(S)cc12 + [H] | 4.884
- tert-butyl: CC(C)(C)c1cccc2ccc(S)cc12 | CC(C)(C)c1[c]ccc2ccc(S)cc12 + [H] | 4.764
- hydroxy: Oc1cccc2ccc(S)cc12 | Oc1[c]ccc2ccc(S)cc12 + [H] | 4.924

Hydrogenation of the C=C bond with [H][H]

substituent: molecule | product | reaction enthalpy (eV)
- ethynyl: C#CC1C=C1C(F)(F)F | C#CC1CC1C(F)(F)F | -2.588
- H: FC(F)(F)C1=CC1 | FC(F)(F)C1CC1 | -2.602
- methoxycarbonyl: COC(=O)C1C=C1C(F)(F)F | COC(=O)C1CC1C(F)(F)F | -2.614
- cyclopropyl: FC(F)(F)C1=CC1C1CC1 | FC(F)(F)C1CC1C1CC1 | -2.553
- hydroxymethyl: OCC1C=C1C(F)(F)F | OCC1CC1C(F)(F)F | -2.573
- methoxy: COC1C=C1C(F)(F)F | COC1CC1C(F)(F)F | -2.402
- phenyl: FC(F)(F)C1=CC1c1ccccc1 | FC(F)(F)C1CC1c1ccccc1 | -2.612
- cyano: N#CC1C=C1C(F)(F)F | N#CC1CC1C(F)(F)F | -2.585